Conformers, computed (gas phase, atoms numbered as in the SMILES, hydrogens last, ±0.1 kcal/mol):

**CO[C@H](CC=O)CP(C)C**

conformer: shape, relative energy (kcal/mol)
- 1: C1-O2-C3-C4 -152°; O2-C3-C4-C5 72°; C3-C4-C5-O6 14°; O2-C3-C7-P8 58°; C3-C7-P8-C9 174°, 0.00
- 2: C1-O2-C3-C4 -82°; O2-C3-C4-C5 169°; C3-C4-C5-O6 -5°; O2-C3-C7-P8 -58°; C3-C7-P8-C9 93°, 0.08
- 3: C1-O2-C3-C4 -166°; O2-C3-C4-C5 151°; C3-C4-C5-O6 -26°; O2-C3-C7-P8 170°; C3-C7-P8-C9 77°, 0.12
- 4: C1-O2-C3-C4 -77°; O2-C3-C4-C5 170°; C3-C4-C5-O6 -3°; O2-C3-C7-P8 60°; C3-C7-P8-C9 172°, 0.15
- 5: C1-O2-C3-C4 -145°; O2-C3-C4-C5 66°; C3-C4-C5-O6 18°; O2-C3-C7-P8 -178°; C3-C7-P8-C9 -99°, 1.12

**CO[C@H](CC=O)CS(C)(=O)=O**

- 1: C1-O2-C3-C4 -92°; O2-C3-C4-C5 171°; C3-C4-C5-O6 1°; O2-C3-C7-S8 -63°; C3-C7-S8-C9 85°, 0.00
- 2: C1-O2-C3-C4 -76°; O2-C3-C4-C5 178°; C3-C4-C5-O6 -12°; O2-C3-C7-S8 69°; C3-C7-S8-C9 -64°, 0.09
- 3: C1-O2-C3-C4 -81°; O2-C3-C4-C5 151°; C3-C4-C5-O6 -27°; O2-C3-C7-S8 179°; C3-C7-S8-C9 63°, 0.14
- 4: C1-O2-C3-C4 -159°; O2-C3-C4-C5 148°; C3-C4-C5-O6 -24°; O2-C3-C7-S8 177°; C3-C7-S8-C9 62°, 0.39
- 5: C1-O2-C3-C4 -142°; O2-C3-C4-C5 71°; C3-C4-C5-O6 9°; O2-C3-C7-S8 -164°; C3-C7-S8-C9 177°, 0.63

**CO[C@H](CC=O)C[Si](C)(C)C**

- 1: C1-O2-C3-C4 -78°; O2-C3-C4-C5 169°; C3-C4-C5-O6 -7°; O2-C3-C7-Si8 -54°; C3-C7-Si8-C9 83°, 0.00
- 2: C1-O2-C3-C4 -75°; O2-C3-C4-C5 -61°; C3-C4-C5-O6 -132°; O2-C3-C7-Si8 -53°; C3-C7-Si8-C9 84°, 0.69
- 3: C1-O2-C3-C4 -162°; O2-C3-C4-C5 56°; C3-C4-C5-O6 -144°; O2-C3-C7-Si8 -168°; C3-C7-Si8-C9 175°, 1.29
- 4: C1-O2-C3-C4 -168°; O2-C3-C4-C5 174°; C3-C4-C5-O6 -7°; O2-C3-C7-Si8 62°; C3-C7-Si8-C9 -47°, 1.32
- 5: C1-O2-C3-C4 -168°; O2-C3-C4-C5 60°; C3-C4-C5-O6 -144°; O2-C3-C7-Si8 57°; C3-C7-Si8-C9 76°, 1.56

**CO[C@H](CC=O)Cc1ccc(N)cc1**

- 1: C1-O2-C3-C4 -147°; O2-C3-C4-C5 72°; C3-C4-C5-O6 13°; O2-C3-C7-C8 -175°; C3-C7-C8-C9 70°, 0.00
- 2: C1-O2-C3-C4 -162°; O2-C3-C4-C5 173°; C3-C4-C5-O6 -6°; O2-C3-C7-C8 72°; C3-C7-C8-C9 -71°, 0.17
- 3: C1-O2-C3-C4 -131°; O2-C3-C4-C5 70°; C3-C4-C5-O6 13°; O2-C3-C7-C8 -61°; C3-C7-C8-C9 91°, 0.19
- 4: C1-O2-C3-C4 -78°; O2-C3-C4-C5 174°; C3-C4-C5-O6 -6°; O2-C3-C7-C8 73°; C3-C7-C8-C9 -71°, 0.66
- 5: C1-O2-C3-C4 -71°; O2-C3-C4-C5 -56°; C3-C4-C5-O6 -112°; O2-C3-C7-C8 -172°; C3-C7-C8-C9 -96°, 0.82

**COC[C@H](C)CC=O**

- 1: C1-O2-C3-C4 180°; O2-C3-C4-C5 65°; C3-C4-C6-C7 -68°; C4-C6-C7-O8 -6°, 0.00
- 2: C1-O2-C3-C4 179°; O2-C3-C4-C5 -177°; C3-C4-C6-C7 -166°; C4-C6-C7-O8 4°, 0.04
- 3: C1-O2-C3-C4 -178°; O2-C3-C4-C5 65°; C3-C4-C6-C7 -164°; C4-C6-C7-O8 7°, 0.32
- 4: C1-O2-C3-C4 -180°; O2-C3-C4-C5 -175°; C3-C4-C6-C7 -169°; C4-C6-C7-O8 -119°, 0.56
- 5: C1-O2-C3-C4 81°; O2-C3-C4-C5 174°; C3-C4-C6-C7 -72°; C4-C6-C7-O8 -55°, 0.66

**COC[C@H](CC#N)CC=O**

- 1: C1-O2-C3-C4 178°; O2-C3-C4-C5 -56°; C3-C4-C5-C6 -63°; C3-C4-C8-C9 -168°; C4-C8-C9-O10 3°, 0.00
- 2: C1-O2-C3-C4 -179°; O2-C3-C4-C5 -174°; C3-C4-C5-C6 -64°; C3-C4-C8-C9 -168°; C4-C8-C9-O10 2°, 0.39
- 3: C1-O2-C3-C4 179°; O2-C3-C4-C5 60°; C3-C4-C5-C6 175°; C3-C4-C8-C9 -71°; C4-C8-C9-O10 -3°, 0.51
- 4: C1-O2-C3-C4 179°; O2-C3-C4-C5 -64°; C3-C4-C5-C6 178°; C3-C4-C8-C9 64°; C4-C8-C9-O10 -3°, 1.27
- 5: C1-O2-C3-C4 -180°; O2-C3-C4-C5 179°; C3-C4-C5-C6 177°; C3-C4-C8-C9 62°; C4-C8-C9-O10 3°, 1.30